# Electron affinities of radicals, calculated (gas phase, 298.15 K, machine-learned potential, ±2 kJ/mol)

| radical | anion | electron affinity (kJ/mol) |
| --- | --- | --- |
| [NH]Nc1cncnc1F | [NH-]Nc1cncnc1F | 113.0 |
| CSN1CC([NH])CC1=O | CSN1CC([NH-])CC1=O | 147.5 |
| N[N]c1cncnc1F | N[N-]c1cncnc1F | 170.7 |
| CSN1CC(N)[CH]C1=O | CSN1CC(N)[CH-]C1=O | 185.6 |
| [C]#CC1C=CCOO1 | [C-]#CC1C=CCOO1 | 321.8 |